# Electron affinities of radicals, computed (gas phase, 298.15 K, from a machine-learned potential, ±0.02 eV)

radical	anion	electron affinity (eV)
COC(=O)[CH]C(C)(C)SC	COC(=O)[CH-]C(C)(C)SC	1.807
C=CS(=O)(=O)[CH]CB(O)O	C=CS(=O)(=O)[CH-]CB(O)O	2.297
C=CS(=O)(=O)CCB([O])O	C=CS(=O)(=O)CCB([O-])O	3.531
[C]#CCC(=C)C=C	[C-]#CCC(=C)C=C	3.025
N#C[CH]OCS	N#C[CH-]OCS	1.504
N#CCOC[S]	N#CCOC[S-]	2.704
CC(C)CC([O])(O)C(N)=O	CC(C)CC([O-])(O)C(N)=O	2.938
CC(C)CC(O)(O)C([NH])=O	CC(C)CC(O)(O)C([NH-])=O	3.682
COC(=O)c1ccc(C([O])=O)[nH]1	COC(=O)c1ccc(C(=O)[O-])[nH]1	3.980
COC(=O)C1=CC=C(C(=O)O)[N]1	COC(=O)c1ccc(C(=O)O)[n-]1	3.813
[CH2]S(=O)(=O)CNCCN	[CH2-]S(=O)(=O)CNCCN	2.452
CS(=O)(=O)[CH]NCCN	CS(=O)(=O)[CH-]NCCN	1.594
CS(=O)(=O)CNCC[NH]	CS(=O)(=O)CNCC[NH-]	1.455